Computed conformers (gas phase, atoms numbered as in the SMILES, hydrogens last, from a machine-learned potential, ±0.4 kJ/mol)

NN1CCO[C@H](C2CC2)C1

{"conformer": "1", "shape": "H11-N1-N2-C3 40°; O5-C6-C7-C8 82°; N1 on N2 equatorial; C7 on C6 equatorial", "relative_energy_kj_per_mol": 0.00}
{"conformer": "2", "shape": "H11-N1-N2-C3 -162°; O5-C6-C7-C8 -38°; N1 on N2 equatorial; C7 on C6 equatorial", "relative_energy_kj_per_mol": 0.73}

CC(C)[C@H]1C[C@H]1C1CCC1

{"conformer": "1", "shape": "C1-C2-C4-C5 -157°; C5-C6-C7-C8 165°", "relative_energy_kj_per_mol": 0.00}
{"conformer": "2", "shape": "C1-C2-C4-C5 -154°; C5-C6-C7-C8 -91°", "relative_energy_kj_per_mol": 3.90}
{"conformer": "3", "shape": "C1-C2-C4-C5 -152°; C5-C6-C7-C8 -82°", "relative_energy_kj_per_mol": 4.46}
{"conformer": "4", "shape": "C1-C2-C4-C5 -157°; C5-C6-C7-C8 -93°", "relative_energy_kj_per_mol": 10.77}

CC(C)[C@H]1C[C@@H]1C1CCC1

{"conformer": "1", "shape": "C1-C2-C4-C5 83°; C5-C6-C7-C8 93°", "relative_energy_kj_per_mol": 0.00}
{"conformer": "2", "shape": "C1-C2-C4-C5 81°; C5-C6-C7-C8 -143°", "relative_energy_kj_per_mol": 1.79}
{"conformer": "3", "shape": "C1-C2-C4-C5 84°; C5-C6-C7-C8 -37°", "relative_energy_kj_per_mol": 2.33}
{"conformer": "4", "shape": "C1-C2-C4-C5 83°; C5-C6-C7-C8 97°", "relative_energy_kj_per_mol": 3.53}
{"conformer": "5", "shape": "C1-C2-C4-C5 81°; C5-C6-C7-C8 -153°", "relative_energy_kj_per_mol": 4.76}

C=C[C@@H](C[C@@H](C=C)N(C)C)c1ccncc1

{"conformer": "1", "shape": "C1-C2-C3-C4 111°; C2-C3-C4-C5 -64°; C3-C4-C5-C6 180°; C4-C5-C6-C7 -124°; C4-C5-N8-C9 -68°", "relative_energy_kj_per_mol": 0.00}
{"conformer": "2", "shape": "C1-C2-C3-C4 116°; C2-C3-C4-C5 -178°; C3-C4-C5-C6 66°; C4-C5-C6-C7 -123°; C4-C5-N8-C9 -69°", "relative_energy_kj_per_mol": 0.85}
{"conformer": "3", "shape": "C1-C2-C3-C4 -10°; C2-C3-C4-C5 -73°; C3-C4-C5-C6 174°; C4-C5-C6-C7 -128°; C4-C5-N8-C9 -72°", "relative_energy_kj_per_mol": 2.85}
{"conformer": "4", "shape": "C1-C2-C3-C4 -5°; C2-C3-C4-C5 -171°; C3-C4-C5-C6 -78°; C4-C5-C6-C7 -102°; C4-C5-N8-C9 60°", "relative_energy_kj_per_mol": 4.32}
{"conformer": "5", "shape": "C1-C2-C3-C4 116°; C2-C3-C4-C5 -179°; C3-C4-C5-C6 70°; C4-C5-C6-C7 16°; C4-C5-N8-C9 164°", "relative_energy_kj_per_mol": 7.61}

C=CN1[C@H]2C[C@H](C(=O)O)[C@@](Br)([C@H](CC)Sc3cccnc3)[C@H]21

{"conformer": "1", "shape": "C1-C2-N3-C4 -41°; C5-C6-C7-O8 -153°; C6-C7-O9-H30 177°; C6-C10-C12-C13 171°; C10-C12-C13-C14 160°", "relative_energy_kj_per_mol": 0.00}
{"conformer": "2", "shape": "C1-C2-N3-C4 108°; C5-C6-C7-O8 144°; C6-C7-O9-H30 -179°; C6-C10-C12-C13 -62°; C10-C12-C13-C14 175°", "relative_energy_kj_per_mol": 5.85}
{"conformer": "3", "shape": "C1-C2-N3-C4 48°; C5-C6-C7-O8 152°; C6-C7-O9-H30 -180°; C6-C10-C12-C13 -75°; C10-C12-C13-C14 158°", "relative_energy_kj_per_mol": 18.92}
{"conformer": "4", "shape": "C1-C2-N3-C4 -127°; C5-C6-C7-O8 1°; C6-C7-O9-H30 -179°; C6-C10-C12-C13 -170°; C10-C12-C13-C14 111°", "relative_energy_kj_per_mol": 23.25}
{"conformer": "5", "shape": "C1-C2-N3-C4 -41°; C5-C6-C7-O8 153°; C6-C7-O9-H30 -179°; C6-C10-C12-C13 69°; C10-C12-C13-C14 -67°", "relative_energy_kj_per_mol": 26.44}

C=CN1[C@H]2C[C@H](C(=O)O)[C@@](Br)([C@@H](CC)Sc3cccnc3)[C@H]21

{"conformer": "1", "shape": "C1-C2-N3-C4 112°; C5-C6-C7-O8 -174°; C6-C7-O9-H30 179°; C6-C10-C12-C13 46°; C10-C12-C13-C14 -179°", "relative_energy_kj_per_mol": 0.00}
{"conformer": "2", "shape": "C1-C2-N3-C4 -150°; C5-C6-C7-O8 -42°; C6-C7-O9-H30 -178°; C6-C10-C12-C13 -56°; C10-C12-C13-C14 -158°", "relative_energy_kj_per_mol": 19.88}
{"conformer": "3", "shape": "C1-C2-N3-C4 45°; C5-C6-C7-O8 -172°; C6-C7-O9-H30 179°; C6-C10-C12-C13 50°; C10-C12-C13-C14 -167°", "relative_energy_kj_per_mol": 23.83}
{"conformer": "4", "shape": "C1-C2-N3-C4 49°; C5-C6-C7-O8 -43°; C6-C7-O9-H30 179°; C6-C10-C12-C13 151°; C10-C12-C13-C14 66°", "relative_energy_kj_per_mol": 29.90}
{"conformer": "5", "shape": "C1-C2-N3-C4 -138°; C5-C6-C7-O8 -177°; C6-C7-O9-H30 179°; C6-C10-C12-C13 48°; C10-C12-C13-C14 75°", "relative_energy_kj_per_mol": 33.68}